# Calculated electron affinities of radicals (isolated molecules, 298.15 K, ±3 kJ/mol)

radical: anion, electron affinity (kJ/mol)
- O=C(O)[CH]NC(=O)c1cccc(CO)c1: O=C(O)[CH-]NC(=O)c1cccc(CO)c1, 191.1
- O=C(O)[CH]NC(=O)c1cccc(C(=O)O)c1: O=C(O)[CH-]NC(=O)c1cccc(C(=O)O)c1, 198.2
- O=C(O)[CH]NC(=O)c1cccc(Br)c1: O=C(O)[CH-]NC(=O)c1cccc(Br)c1, 199.7
- [O]c1cccc(C(=O)NCc2ccccc2)c1: O=C(NCc1ccccc1)c1cccc([O-])c1, 254.4
- [O]Cc1cccc(C(=O)NCC(=O)O)c1: O=C(O)CNC(=O)c1cccc(C[O-])c1, 265.2
- O=C([N]Cc1ccccc1)c1cccc(O)c1: O=C([N-]Cc1ccccc1)c1cccc(O)c1, 303.4
- O=C(O)C[N]C(=O)c1cccc(CO)c1: O=C(O)C[N-]C(=O)c1cccc(CO)c1, 380.0
- O=C(O)C[N]C(=O)c1cccc(Br)c1: O=C(O)C[N-]C(=O)c1cccc(Br)c1, 389.9
- O=C(O)C[N]C(=O)c1cccc(C(=O)O)c1: O=C(O)C[N-]C(=O)c1cccc(C(=O)O)c1, 390.7
- [O]C(=O)c1cccc(C(=O)NCC(=O)O)c1: O=C(O)CNC(=O)c1cccc(C(=O)[O-])c1, 398.5
- [O]C(=O)CNC(=O)c1cccc(CO)c1: O=C([O-])CNC(=O)c1cccc(CO)c1, 404.2
- [O]C(=O)CNC(=O)c1cccc(C(=O)O)c1: O=C([O-])CNC(=O)c1cccc(C(=O)O)c1, 408.6
- [O]C(=O)CNC(=O)c1cccc(Br)c1: O=C([O-])CNC(=O)c1cccc(Br)c1, 411.8